**Bond dissociation enthalpy by substituent (calculated, isolated molecules, 298.15 K, ±2 kJ/mol)**

substituent	molecule	product	bond dissociation enthalpy (kJ/mol)
tert-butyl	CN(C)CC(C)(C)C(C)(C)C	[CH2]C(C)(CN(C)C)C(C)(C)C + [H]	421.6
hydroxymethyl	CN(C)CC(C)(C)CO	[CH2]C(C)(CO)CN(C)C + [H]	422.1
acetamido	CC(=O)NC(C)(C)CN(C)C	[CH2]C(C)(CN(C)C)NC(C)=O + [H]	423.1
formyl	CN(C)CC(C)(C)C=O	[CH2]C(C)(C=O)CN(C)C + [H]	424.4
H	CC(C)CN(C)C	[CH2]C(C)CN(C)C + [H]	425.1
dimethylamino	CN(C)CC(C)(C)N(C)C	[CH2]C(C)(CN(C)C)N(C)C + [H]	426.9
methoxy	COC(C)(C)CN(C)C	[CH2]C(C)(CN(C)C)OC + [H]	427.0
ethynyl	C#CC(C)(C)CN(C)C	C#CC([CH2])(C)CN(C)C + [H]	430.7

substituent	molecule	product	bond dissociation enthalpy (kJ/mol)
hydroxymethyl	COC(=O)COC(=O)C(O)CO	COC(=O)COC(=O)C([O])CO + [H]	454.2
methoxy	COC(=O)COC(=O)C(O)OC	COC(=O)COC(=O)C([O])OC + [H]	455.8
acetamido	COC(=O)COC(=O)C(O)NC(C)=O	COC(=O)COC(=O)C([O])NC(C)=O + [H]	456.3
isopropyl	COC(=O)COC(=O)C(O)C(C)C	COC(=O)COC(=O)C([O])C(C)C + [H]	457.5
aminomethyl	COC(=O)COC(=O)C(O)CN	COC(=O)COC(=O)C([O])CN + [H]	460.4
vinyl	C=CC(O)C(=O)OCC(=O)OC	C=CC([O])C(=O)OCC(=O)OC + [H]	466.3
methoxycarbonyl	COC(=O)COC(=O)C(O)C(=O)OC	COC(=O)COC(=O)C([O])C(=O)OC + [H]	470.7
trifluoromethyl	COC(=O)COC(=O)C(O)C(F)(F)F	COC(=O)COC(=O)C([O])C(F)(F)F + [H]	475.4